Distorted molecules: calculated positions (Å) and forces (eV/Å, ±0.009); atoms in the order of the SMILES, hydrogens last

O=C(O)[C@H](F)CO

Energy above the relaxed shape: 0.70 eV

12
positions, forces
O -0.48 0.61 2.05 -2.51 -0.89 5.61
C 0.07 0.75 1.07 -1.05 0.31 -6.61
O 1.25 1.21 0.85 3.16 1.06 1.21
C -0.54 0.51 -0.33 -0.40 -1.90 1.01
F -1.85 0.06 -0.14 0.44 0.29 -0.13
C 0.20 -0.63 -1.00 -1.15 -1.18 -0.94
O 0.34 -1.80 -0.17 -3.90 0.21 0.53
H 1.58 1.36 1.76 0.52 0.17 -0.50
H -0.57 1.37 -0.96 0.12 0.66 -0.16
H -0.39 -0.85 -1.96 0.95 0.09 1.21
H 1.22 -0.40 -1.23 0.52 0.55 -0.36
H -0.66 -2.03 0.12 3.31 0.63 -0.86

COP(=O)(OC)O/C=C/SC

Energy above the relaxed shape: 1.99 eV

22
positions, forces
C -3.36 0.49 -1.04 -2.07 -1.41 -1.35
O -2.79 -0.06 0.08 3.81 -1.51 2.38
P -1.27 -0.69 -0.05 -1.68 2.62 -0.45
O -1.13 -1.56 -1.19 0.26 -0.73 -0.85
O -0.93 -1.24 1.34 -0.53 -2.27 1.12
C -1.46 -2.63 1.64 -3.68 4.10 2.42
O -0.26 0.61 -0.07 -8.96 -0.74 3.74
C 0.83 0.56 -0.62 7.62 -0.68 -4.22
C 1.76 1.47 -0.43 -0.03 2.26 1.65
S 3.25 1.57 -1.30 0.49 0.35 -0.36
C 4.39 1.75 0.08 1.10 -1.90 2.54
H -4.40 0.67 -0.73 0.24 0.20 -0.47
H -3.36 -0.30 -1.84 0.02 1.05 0.27
H -2.88 1.38 -1.31 0.50 1.03 -0.65
H -1.40 -3.28 0.87 1.05 -1.87 -2.59
H -2.64 -2.51 1.82 2.62 -0.09 -0.17
H -0.99 -2.89 2.56 0.46 -0.38 0.38
H 1.07 -0.20 -1.34 -0.34 -0.64 -0.14
H 1.52 2.31 0.27 0.38 -0.83 -0.68
H 4.40 0.67 0.67 -0.16 2.94 -1.10
H 4.18 2.63 0.83 0.08 -1.64 -1.47
H 5.45 1.84 -0.28 -1.16 0.14 -0.01

C=CCN/C=C\S

Energy above the relaxed shape: 0.15 eV

16
positions, forces
C -1.84 -1.05 0.08 -0.04 -0.02 -0.05
C -1.25 -1.15 -1.11 -0.09 0.04 0.04
C 0.15 -0.69 -1.42 -1.83 2.70 1.15
N 0.87 -0.10 -0.32 0.00 0.04 0.01
C 0.56 1.17 0.08 0.01 0.01 0.01
C 0.78 1.69 1.30 0.00 0.02 0.00
S 1.36 0.70 2.64 0.00 -0.01 0.00
H -2.85 -1.40 0.23 0.02 0.00 0.01
H -1.33 -0.61 0.93 0.02 0.02 0.03
H -1.80 -1.59 -1.94 0.00 0.00 0.01
H 0.68 -1.47 -1.77 1.95 -2.85 -1.25
H 0.12 0.04 -2.24 -0.04 0.06 0.02
H 1.09 -0.72 0.45 0.00 0.01 0.00
H 0.16 1.80 -0.70 0.00 0.00 0.01
H 0.57 2.73 1.49 0.00 0.00 0.00
H 2.67 0.71 2.34 0.00 0.00 0.00

NC(=O)[C@H]1CC[C@H]1N

Energy above the relaxed shape: 5.54 eV

18
positions, forces
N -0.96 1.79 -1.13 3.00 3.76 -0.70
C 0.30 1.05 -1.05 -5.66 0.09 -2.61
O 1.34 1.42 -1.47 1.83 1.02 0.27
C -0.16 -0.40 -0.88 2.63 0.18 2.08
C 1.13 -1.14 -0.56 0.24 -5.59 -3.51
C 1.06 -1.06 0.90 0.83 7.53 1.32
C -0.29 -0.52 0.69 -6.72 -7.62 -1.05
N -1.18 0.35 1.29 -4.77 -3.66 4.20
H -0.89 2.90 -1.21 0.03 -3.27 0.20
H -1.65 1.53 -0.48 -0.67 -0.52 0.84
H -0.83 -0.83 -1.69 0.54 1.01 1.48
H 2.01 -0.77 -1.03 0.71 -0.01 -0.48
H 0.91 -2.32 -0.94 1.04 2.96 1.11
H 1.51 0.23 1.32 0.11 -3.67 -0.93
H 1.20 -1.78 1.63 0.68 -1.21 1.13
H -0.95 -1.73 0.80 1.27 3.01 -0.59
H -1.58 0.11 2.42 1.49 0.02 -4.31
H -0.66 1.05 1.55 3.43 5.97 1.55

CC(=O)OOC(=O)CC(=O)O

Energy above the relaxed shape: 2.12 eV

17
positions, forces
C -1.78 -2.62 1.30 -2.56 -3.90 -3.57
C -0.73 -1.79 1.01 8.81 6.71 3.95
O -0.04 -1.06 1.86 -3.93 -3.52 -3.71
O -0.24 -1.79 -0.32 -0.75 0.57 0.85
O 0.86 -0.83 -0.38 -0.07 0.04 -0.73
C 0.45 0.47 -0.52 -3.31 -1.22 1.68
O -0.71 0.81 -0.41 0.56 -0.66 -0.43
C 1.54 1.40 -0.61 -0.33 2.41 3.04
C 1.17 2.76 -1.16 2.48 3.21 -3.57
O 1.99 3.52 -1.72 0.12 -2.31 1.61
O -0.04 3.25 -1.21 -2.23 -2.20 1.86
H -2.65 -2.13 0.79 0.24 -1.08 0.76
H -1.91 -3.02 2.26 -0.19 0.68 1.63
H -1.49 -3.62 0.75 -1.06 1.65 0.33
H 1.92 1.64 0.45 -0.64 -0.67 -1.40
H 2.29 0.91 -1.09 2.66 -0.62 -1.76
H -0.63 2.55 -0.80 0.21 0.91 -0.53

CC(=O)N/C=C\C=C\[C@H]1CO1

Energy above the relaxed shape: 0.57 eV

22
positions, forces
C 0.70 2.06 3.45 4.11 -1.50 -8.55
C -0.33 2.27 2.30 -0.13 0.13 1.39
O -1.07 3.23 2.34 -0.08 0.09 -0.27
N -0.39 1.32 1.31 0.29 0.04 0.20
C -1.32 1.40 0.28 0.03 0.08 0.01
C -1.41 0.53 -0.74 0.01 -0.03 -0.01
C -0.55 -0.62 -0.94 0.00 0.01 0.00
C -0.68 -1.49 -1.95 0.01 0.01 0.02
C 0.24 -2.63 -2.14 0.02 -0.03 0.00
C 1.64 -2.43 -2.54 0.01 -0.04 0.01
O 1.30 -2.77 -1.20 -0.01 0.01 -0.02
H 0.31 2.18 4.32 -2.54 0.81 5.68
H 1.20 1.05 3.27 -0.69 1.03 0.79
H 1.52 2.80 3.20 -1.02 -0.63 0.74
H 0.25 0.55 1.34 0.01 -0.04 0.02
H -1.98 2.24 0.37 0.00 0.00 0.00
H -2.19 0.70 -1.46 0.00 -0.01 0.01
H 0.27 -0.80 -0.25 0.00 0.00 0.00
H -1.48 -1.38 -2.67 -0.01 0.00 -0.01
H -0.22 -3.57 -2.42 -0.01 0.02 0.00
H 2.16 -3.21 -3.09 -0.01 0.01 0.01
H 1.99 -1.42 -2.68 0.00 0.02 0.00